## Calculated electron affinities of radicals (gas phase, 298.15 K, ±0.02 eV)

radical,anion,electron affinity (eV)
CC([CH]C=O)CCC=O,CC([CH-]C=O)CCC=O,2.117
CC(C)C(C)(C)C[S],CC(C)C(C)(C)C[S-],2.121
CC(C[CH]C=O)CC=O,CC(CC=O)C[CH-]C=O,2.222
[CH2]C(=O)OCCC#N,[CH2-]C(=O)OCCC#N,2.228
[O]N=Cn1cnnn1,[O-]N=Cn1cnnn1,2.878